Bond lengths and angles (computed, gas phase, atoms numbered as in the SMILES, hydrogens last)

**CC(=O)O/C=C\[C@H]1C[C@@H]1Oc1ccccc1**

bond	length (Å)
C1-C2	1.496
C2=O3	1.200
C2-O4	1.362
O4-C5	1.382
C5=C6	1.331
C6-C7	1.470
C7-C8	1.516
C8-C9	1.483
C9-O10	1.395
O10-C11	1.369
C11:C12	1.392
C12:C13	1.395
C13:C14	1.387
C14:C15	1.394
C15:C16	1.385
C9-C7	1.507
C16:C11	1.394
C1-H17	1.089
C1-H18	1.084
C1-H19	1.087
C5-H20	1.078
C6-H21	1.082
C7-H22	1.080
C8-H23	1.079
C8-H24	1.080
C9-H25	1.084
C12-H26	1.080
C13-H27	1.081
C14-H28	1.080
C15-H29	1.081
C16-H30	1.080

angle	value (degrees)
C1-C2-O3	126.3
C1-C2-O4	110.0
O3-C2-O4	123.7
C2-O4-C5	117.2
O4-C5-C6	119.3
C5-C6-C7	124.6
C6-C7-C8	120.6
C6-C7-C9	119.2
C8-C7-C9	58.7
C7-C8-C9	60.3
C8-C9-O10	115.8
C8-C9-C7	61.0
O10-C9-C7	118.1
C9-O10-C11	116.2

**CC(=O)O/C=C\[C@H]1C[C@H]1[N+](=O)[O-]**

bond	length (Å)
C1-C2	1.496
C2=O3	1.198
C2-O4	1.366
O4-C5	1.381
C5=C6	1.331
C6-C7	1.473
C7-C8	1.502
C8-C9	1.491
C9-N10	1.463
N10=O11	1.222
N10-O12	1.223
C9-C7	1.520
C1-H13	1.088
C1-H14	1.088
C1-H15	1.084
C5-H16	1.078
C6-H17	1.079
C7-H18	1.080
C8-H19	1.079
C8-H20	1.078
C9-H21	1.076

angle	value (degrees)
C1-C2-O3	126.4
C1-C2-O4	110.0
O3-C2-O4	123.6
C2-O4-C5	117.0
O4-C5-C6	120.0
C5-C6-C7	123.4
C6-C7-C8	121.0
C6-C7-C9	122.0
C8-C7-C9	59.1
C7-C8-C9	61.1
C8-C9-N10	118.7
C8-C9-C7	59.8
N10-C9-C7	118.6
C9-N10-O11	116.2

**CC(=O)O/C=C\[C@H]1C[C@H]1c1ccc(Cl)cc1**

bond	length (Å)
C1-C2	1.497
C2=O3	1.200
C2-O4	1.360
O4-C5	1.385
C5=C6	1.330
C6-C7	1.470
C7-C8	1.511
C8-C9	1.496
C9-C10	1.490
C10:C11	1.393
C11:C12	1.392
C12:C13	1.386
C13-Cl14	1.732
C13:C15	1.390
C15:C16	1.388
C9-C7	1.521
C16:C10	1.397
C1-H17	1.083
C1-H18	1.088
C1-H19	1.088
C5-H20	1.077
C6-H21	1.082
C7-H22	1.080
C8-H23	1.081
C8-H24	1.079
C9-H25	1.083
C11-H26	1.081
C12-H27	1.080
C15-H28	1.080
C16-H29	1.082

angle	value (degrees)
C1-C2-O3	126.1
C1-C2-O4	110.1
O3-C2-O4	123.8
C2-O4-C5	117.0
O4-C5-C6	119.8
C5-C6-C7	125.2
C6-C7-C8	119.1
C6-C7-C9	119.6
C8-C7-C9	59.1
C7-C8-C9	60.8
C8-C9-C10	121.2
C8-C9-C7	60.1
C10-C9-C7	120.3
C9-C10-C11	121.7